Computed bond strengths (isolated molecules, 298.15 K, ±0.02 eV)

C=CC=CC(=C)c1ccc([N+](=O)[O-])cc1

bond	radicals formed	bond dissociation enthalpy (eV)
C-C	[CH]=C + [CH]=CC(=C)c1ccc([N+](=O)[O-])cc1	5.059
C-C	[CH]=CC=C + C=[C]c1ccc([N+](=O)[O-])cc1	4.642
C-C	C=[C]C=CC=C + O=[N+]([O-])c1cc[c]cc1	4.351
C-H	[CH]=CC=CC(=C)c1ccc([N+](=O)[O-])cc1 + [H]	4.857
C-H	C=[C]C=CC(=C)c1ccc([N+](=O)[O-])cc1 + [H]	4.163
C-H	C=C[C]=CC(=C)c1ccc([N+](=O)[O-])cc1 + [H]	4.437
C-H	C=CC=[C]C(=C)c1ccc([N+](=O)[O-])cc1 + [H]	4.461
C-H	[CH]=C(C=CC=C)c1ccc([N+](=O)[O-])cc1 + [H]	4.882
C-H	C=CC=CC(=C)c1[c]cc([N+](=O)[O-])cc1 + [H]	4.945
C-H	C=CC=CC(=C)c1c[c]c([N+](=O)[O-])cc1 + [H]	5.006
C-N	C=CC=CC(=C)c1cc[c]cc1 + O=[N+][O-]	3.203

C=CCC(=C)C=C

bond	radicals formed	bond dissociation enthalpy (eV)
C-C	[CH]=C + [CH2]C(=C)C=C	3.846
C-C	[CH2]C=C + C=[C]C=C	3.327
C-C	C=[C]CC=C + [CH]=C	4.903
C-H	[CH]=CCC(=C)C=C + [H]	4.826
C-H	C=[C]CC(=C)C=C + [H]	4.681
C-H	C=C[CH]C(=C)C=C + [H]	3.465
C-H	[CH]=C(C=C)CC=C + [H]	4.880
C-H	C=[C]C(=C)CC=C + [H]	4.427
C-H	[CH]=CC(=C)CC=C + [H]	4.811

C=CCC(=C)C=CN(C)C

bond	radicals formed	bond dissociation enthalpy (eV)
C-C	[CH]=C + [CH2]C(=C)C=CN(C)C	3.854
C-C	[CH2]C=C + C=[C]C=CN(C)C	3.342
C-C	C=[C]CC=C + [CH]=CN(C)C	4.995
C-N	[CH]=CC(=C)CC=C + C[N]C	4.170
C-N	C=CCC(=C)C=C[N]C + [CH3]	2.737
C-H	[CH]=CCC(=C)C=CN(C)C + [H]	4.810
C-H	C=[C]CC(=C)C=CN(C)C + [H]	4.700
C-H	C=C[CH]C(=C)C=CN(C)C + [H]	3.486
C-H	[CH]=C(C=CN(C)C)CC=C + [H]	4.884
C-H	C=CCC(=C)[C]=CN(C)C + [H]	4.562
C-H	C=CCC(=C)C=[C]N(C)C + [H]	4.600
C-H	[CH2]N(C)C=CC(=C)CC=C + [H]	3.937

C=CCC(=C)C=C[Si](C)(C)C

bond	radicals formed	bond dissociation enthalpy (eV)
C-C	[CH]=C + [CH2]C(=C)C=C[Si](C)(C)C	3.850
C-C	[CH2]C=C + C=[C]C=C[Si](C)(C)C	3.306
C-C	C=[C]CC=C + [CH]=C[Si](C)(C)C	4.803
C-Si	[CH]=CC(=C)CC=C + C[Si](C)C	4.439
C-Si	C=CCC(=C)C=C[Si](C)C + [CH3]	3.932
C-H	[CH]=CCC(=C)C=C[Si](C)(C)C + [H]	4.825
C-H	C=[C]CC(=C)C=C[Si](C)(C)C + [H]	4.673
C-H	C=C[CH]C(=C)C=C[Si](C)(C)C + [H]	3.584
C-H	[CH]=C(C=C[Si](C)(C)C)CC=C + [H]	4.889
C-H	C=CCC(=C)[C]=C[Si](C)(C)C + [H]	4.262
C-H	C=CCC(=C)C=[C][Si](C)(C)C + [H]	4.433
C-H	[CH2][Si](C)(C)C=CC(=C)CC=C + [H]	4.400

C=CCC=CC(=C)C1CCC1

bond	radicals formed	bond dissociation enthalpy (eV)
C-C	[CH]=C + [CH2]C=CC(=C)C1CCC1	3.537
C-C	[CH2]C=C + [CH]=CC(=C)C1CCC1	3.751
C-C	[CH]=CCC=C + C=[C]C1CCC1	4.911
C-C	C=[C]C=CCC=C + [CH]1CCC1	4.013
C-H	[CH]=CCC=CC(=C)C1CCC1 + [H]	4.824
C-H	C=[C]CC=CC(=C)C1CCC1 + [H]	4.676
C-H	C=C[CH]C=CC(=C)C1CCC1 + [H]	3.143
C-H	C=CC[C]=CC(=C)C1CCC1 + [H]	4.707
C-H	C=CCC=[C]C(=C)C1CCC1 + [H]	4.466
C-H	[CH]=C(C=CCC=C)C1CCC1 + [H]	4.875
C-H	C=CCC=CC(=C)[C]1CCC1 + [H]	3.793
C-H	C=CCC=CC(=C)C1[CH]CC1 + [H]	4.347
C-H	C=CCC=CC(=C)C1C[CH]C1 + [H]	4.362

C#CC(=C)COC=C

bond	radicals formed	bond dissociation enthalpy (eV)
C-C	[C]#C + C=[C]COC=C	5.937
C-C	C#C[C]=C + [CH2]OC=C	3.893
C-O	C#CC([CH2])=C + C=C[O]	2.268
C-O	C#CC(=C)C[O] + [CH]=C	4.355
C-H	[C]#CC(=C)COC=C + [H]	5.676
C-H	[CH]=C(C#C)COC=C + [H]	4.951
C-H	C#CC(=C)[CH]OC=C + [H]	3.666
C-H	C#CC(=C)CO[C]=C + [H]	4.777
C-H	[CH]=COCC(=C)C#C + [H]	4.900